Calculated reaction thermochemistry (isolated molecules, 298.15 K, ±0.04 eV):

reaction: reaction enthalpy (eV), ΔG (eV)
- Cc1ccc(S(=O)(=O)c2cnsc2)c(C(N)=O)c1 + O[N+](=O)[O-] (nitric acid) ⇌ Cc1ccc(S(=O)(=O)c2csnc2[N+](=O)[O-])c(C(N)=O)c1 + O (water): -0.976, -0.902
- Cc1ccc(S(=O)(=O)c2cnsc2)c(C(N)=O)c1 + C (methane) ⇌ Cc1ccc(S(=O)(=O)c2cnsc2)c(C)c1 + NC=O (formamide): 0.259, 0.124